## Computed conformers (gas phase, atoms numbered as in the SMILES, hydrogens last, machine-learned potential, ±0.4 kJ/mol)

### C[C@H](c1ccccn1)[C@H]1CCC[C@@H](CCO)C1

conformer: shape | relative energy (kJ/mol)
1: C1-C2-C3-C4 114°; C1-C2-C9-C10 -179°; C12-C13-C14-C15 -60°; C13-C14-C15-O16 -56°; C14-C15-O16-H38 -60°; C2 on C9 equatorial; C14 on C13 equatorial | 0.0
2: C1-C2-C3-C4 115°; C1-C2-C9-C10 -180°; C12-C13-C14-C15 -174°; C13-C14-C15-O16 57°; C14-C15-O16-H38 61°; C2 on C9 equatorial; C14 on C13 equatorial | 0.3
3: C1-C2-C3-C4 117°; C1-C2-C9-C10 -180°; C12-C13-C14-C15 -63°; C13-C14-C15-O16 -172°; C14-C15-O16-H38 -60°; C2 on C9 equatorial; C14 on C13 equatorial | 1.7
4: C1-C2-C3-C4 -63°; C1-C2-C9-C10 -179°; C12-C13-C14-C15 -61°; C13-C14-C15-O16 -57°; C14-C15-O16-H38 -62°; C2 on C9 equatorial; C14 on C13 equatorial | 3.3
5: C1-C2-C3-C4 116°; C1-C2-C9-C10 -179°; C12-C13-C14-C15 -63°; C13-C14-C15-O16 80°; C14-C15-O16-H38 177°; C2 on C9 equatorial; C14 on C13 equatorial | 4.5

### C[C@H](c1ccccn1)[C@@H]1CCC[C@@H](CCO)C1

1: C1-C2-C3-C4 113°; C1-C2-C9-C10 -55°; C12-C13-C14-C15 176°; C13-C14-C15-O16 54°; C14-C15-O16-H38 62°; C2 on C9 equatorial; C14 on C13 axial | 0.0
2: C1-C2-C3-C4 115°; C1-C2-C9-C10 -56°; C12-C13-C14-C15 -57°; C13-C14-C15-O16 -58°; C14-C15-O16-H38 65°; C2 on C9 equatorial; C14 on C13 axial | 3.0
3: C1-C2-C3-C4 -58°; C1-C2-C9-C10 -58°; C12-C13-C14-C15 -65°; C13-C14-C15-O16 78°; C14-C15-O16-H38 177°; C2 on C9 axial; C14 on C13 equatorial | 7.9
4: C1-C2-C3-C4 -55°; C1-C2-C9-C10 -62°; C12-C13-C14-C15 75°; C13-C14-C15-O16 -63°; C14-C15-O16-H38 -57°; C2 on C9 axial; C14 on C13 equatorial | 10.6
5: C1-C2-C3-C4 -41°; C1-C2-C9-C10 -169°; C12-C13-C14-C15 -64°; C13-C14-C15-O16 -172°; C14-C15-O16-H38 -61°; C2 on C9 equatorial; C14 on C13 axial | 11.6

### C[C@H](c1ccccn1)C1CCCC1

1: C1-C2-C3-C4 118°; C1-C2-C9-C10 -178° | 0.0
2: C1-C2-C3-C4 -61°; C1-C2-C9-C10 -177° | 3.5
3: C1-C2-C3-C4 139°; C1-C2-C9-C10 61° | 4.7
4: C1-C2-C3-C4 136°; C1-C2-C9-C10 61° | 6.2
5: C1-C2-C3-C4 136°; C1-C2-C9-C10 -66° | 9.0

### C[C@H](c1ccccn1)[C@H]1CCNCOC1

1: C1-C2-C3-C4 110°; C1-C2-C9-C10 -178° | 0.0
2: C1-C2-C3-C4 -58°; C1-C2-C9-C10 -178° | 3.9
3: C1-C2-C3-C4 -59°; C1-C2-C9-C10 180° | 8.0
4: C1-C2-C3-C4 138°; C1-C2-C9-C10 -78° | 8.1
5: C1-C2-C3-C4 139°; C1-C2-C9-C10 84° | 8.2

### C[C@H](c1ccccn1)[C@@H]1CCNCOC1

1: C1-C2-C3-C4 111°; C1-C2-C9-C10 -55° | 0.0
2: C1-C2-C3-C4 123°; C1-C2-C9-C10 -171° | 2.3
3: C1-C2-C3-C4 150°; C1-C2-C9-C10 64° | 4.1
4: C1-C2-C3-C4 -40°; C1-C2-C9-C10 -161° | 6.2
5: C1-C2-C3-C4 150°; C1-C2-C9-C10 69° | 6.6

### C[C@H](c1ccccn1)[C@@H]1CNCCCS1

1: C1-C2-C3-C4 115°; C1-C2-C9-C10 -50° | 0.0
2: C1-C2-C3-C4 -34°; C1-C2-C9-C10 -159° | 2.2
3: C1-C2-C3-C4 -12°; C1-C2-C9-C10 65° | 3.2
4: C1-C2-C3-C4 114°; C1-C2-C9-C10 -52° | 8.1
5: C1-C2-C3-C4 145°; C1-C2-C9-C10 50° | 10.5